Reaction energies, computed (gas phase, 298.15 K, ±2 to 4 kJ/mol)

reaction: type; heat of reaction (kJ/mol); ΔG (kJ/mol)
C=CC(=O)OCc1ccccc1 + water (O) ⇌ acrylic acid (C=CC(=O)O) + benzyl alcohol (OCc1ccccc1): hydrolysis of the C(=O)-O bond; 18; 10
C=CC(=O)OCc1ccccc1 + methane (C) ⇌ ethylene (C=C) + CC(=O)OCc1ccccc1: exchange of groups with methane; 19; 12
COCC(Cl)CO ⇌ COCC=CO + hydrogen chloride (Cl): loss of hydrogen chloride; 44; 1
COCC(Cl)CO + methane (C) ⇌ CC(Cl)CO + dimethyl ether (COC): exchange of groups with methane; 19; 12
NN1CCOC(C2CC2)C1 + chlorine (ClCl) ⇌ NN1CC(C2CC2)OCC1Cl + hydrogen chloride (Cl): chlorination of a saturated carbon; -124; -122
NN1CCOC(C2CC2)C1 + chlorine (ClCl) ⇌ NN1CCOC(Cl)(C2CC2)C1 + hydrogen chloride (Cl): chlorination of a saturated carbon; -141; -136
CC(C)C1CC1C1CCC1 + hydrogen ([H][H]) ⇌ CCCCC1CC1C(C)C: opening of the four-membered ring with hydrogen; -141; -110
CC(C)C1CC1C1CCC1 + chlorine (ClCl) ⇌ CC(C)C1CC1C1CCC1Cl + hydrogen chloride (Cl): chlorination of a saturated carbon; -139; -136
CS(=O)(=O)C1CCC(=O)C(N)C1 + chlorine (ClCl) ⇌ CS(=O)(=O)C1CC(N)C(=O)C(Cl)C1 + hydrogen chloride (Cl): chlorination of a saturated carbon; -117; -114
CS(=O)(=O)C1CCC(=O)C(N)C1 + chlorine (ClCl) ⇌ CS(=O)(=O)C1CCC(=O)C(N)C1Cl + hydrogen chloride (Cl): chlorination of a saturated carbon; -120; -115
O=C(O)CC(CCC(F)(F)F)c1ccccc1 + methane (C) ⇌ CC(F)(F)F + CCC(CC(=O)O)c1ccccc1: exchange of groups with methane; 6; -2
O=C(O)CC(CCC(F)(F)F)c1ccccc1 + nitric acid (O[N+](=O)[O-]) ⇌ O=C(O)CC(CCC(F)(F)F)c1ccc([N+](=O)[O-])cc1 + water (O): nitration of the aromatic ring with nitric acid; -130; -123
C=CC=CC(=C)CO + 1,3-butadiene (C=CC=C) ⇌ C=CC=CC1(CO)CC=CCC1: Diels-Alder reaction with 1,3-butadiene; -153; -89
C=CC=CC(=C)CO + methane (C) ⇌ C=CC=CC + allyl alcohol (C=CCO): exchange of groups with methane; 38; 28
OB(O)CCC(Br)CCl + hydrogen chloride (Cl) ⇌ OB(O)CCC(Cl)CCl + hydrogen bromide (Br): exchange of bromine for chlorine; 9; 7
OB(O)CCC(Br)CCl + water (O) ⇌ OCC(Br)CCB(O)O + hydrogen chloride (Cl): exchange of chlorine for hydroxyl; 18; 20